Calculated heats of reaction (gas phase, 298.15 K, ±0.03 eV)

reaction: type | ΔH (eV)
- C=CC1CC(C(C)C)C(=O)O1 + methane, C ⇌ ethylene, C=C + CC1CC(C(C)C)C(=O)O1: exchange of groups with methane | 0.151
- C=CC1CC(C(C)C)C(=O)O1 + hydrogen bromide, Br ⇌ CC(C)C1CC(CCBr)OC1=O: addition of hydrogen bromide to the C=C bond | -0.803
- C=CC1CC(C(C)C)C(=O)O1 + chlorine, ClCl ⇌ C=CC1OC(=O)C(C(C)C)C1Cl + hydrogen chloride, Cl: chlorination of a saturated carbon | -1.238
- C=CC1CC(C(C)C)C(=O)O1 + methane, C ⇌ C=CC1CC(CC)C(=O)O1 + ethane, CC: exchange of groups with methane | 0.172
- O=C(OCc1ccccc1)C(O)F + chlorine, ClCl ⇌ O=C(OCc1ccccc1)C(O)(F)Cl + hydrogen chloride, Cl: chlorination of a saturated carbon | -1.232
- O=C(OCc1ccccc1)C(O)F + chlorine, ClCl ⇌ O=C(OCc1cccc(Cl)c1)C(O)F + hydrogen chloride, Cl: chlorination of the aromatic ring | -1.255
- O=C(OCc1ccccc1)C(O)F + water, O ⇌ O=C(O)C(O)F + benzyl alcohol, OCc1ccccc1: hydrolysis of the C(=O)-O bond | 0.227
- O=C(OCc1ccccc1)C(O)F + chlorine, ClCl ⇌ O=C(OC(Cl)c1ccccc1)C(O)F + hydrogen chloride, Cl: chlorination of a saturated carbon | -1.209
- CN(C)CNS(=O)(=O)CN(C)C + chlorine, ClCl ⇌ CN(C)CS(=O)(=O)NCN(C)CCl + hydrogen chloride, Cl: chlorination of a saturated carbon | -1.412
- CN(C)CNS(=O)(=O)CN(C)C + chlorine, ClCl ⇌ CN(C)CNS(=O)(=O)CN(C)CCl + hydrogen chloride, Cl: chlorination of a saturated carbon | -1.358